## Proton affinities, calculated (gas phase, 298.15 K, from a machine-learned potential, ±1.8 kJ/mol)

### CCOCN

ion formed  atom  proton affinity (kJ/mol)
CCOC[NH3+]  N     893

### O=CC(F)(F)F

ion formed       atom  proton affinity (kJ/mol)
[OH+]=CC(F)(F)F  O     663

### COC1CCCSC1

ion formed      atom  proton affinity (kJ/mol)
COC1CCC[SH+]C1  S     873
C[OH+]C1CCCSC1  O     855